# Vibrations, computed (gas phase, harmonic)

## O/C=N\CCO, C3H7NO2

Frequencies (harmonic, cm-1): 86, 206, 225, 272, 284, 436, 576, 697, 722, 852, 925, 979, 1054, 1081, 1095, 1169, 1228, 1286, 1318, 1370, 1392, 1442, 1456, 1504, 1518, 1719, 3009, 3036, 3092, 3097, 3181, 3600, 3873
Zero-point energy: 68.3 kcal/mol
Entropy at 298.15 K (vibrations below 60 cm^-1 counted as 60): 332.8 J/(mol K)
Rotational constants (GHz): 5.462, 3.158, 2.211

## O/C=N/CCl, C2H4ClNO

Frequencies (harmonic, cm-1): 80, 201, 332, 390, 608, 630, 755, 982, 1009, 1072, 1210, 1241, 1330, 1364, 1403, 1513, 1731, 3048, 3123, 3152, 3765
Zero-point energy: 41.4 kcal/mol
Entropy at 298.15 K (vibrations below 60 cm^-1 counted as 60): 316.8 J/(mol K)
Rotational constants (GHz): 15.848, 1.675, 1.605

## O/C=N\CCl, C2H4ClNO

Frequencies (harmonic, cm-1): 17, 234, 330, 436, 632, 659, 755, 955, 977, 1014, 1181, 1250, 1313, 1356, 1459, 1494, 1752, 3097, 3172, 3195, 3664
Zero-point energy: 41.4 kcal/mol
Entropy at 298.15 K (vibrations below 60 cm^-1 counted as 60): 316.8 J/(mol K)
Rotational constants (GHz): 7.108, 3.035, 2.195